## Bond dissociation enthalpies (computed, isolated molecules, 298.15 K, ±2 kJ/mol)

### CC#CC1CC(=O)N1

bond: radicals formed; bond dissociation enthalpy (kJ/mol)
C-H: CC#C[C]1CC(=O)N1 + [H]; 362.5
C-H: [CH2]C#CC1CC(=O)N1 + [H]; 381.4
C-H: CC#CC1[CH]C(=O)N1 + [H]; 425.3
N-H: CC#CC1CC(=O)[N]1 + [H]; 458.8
C-C: [C]#CC + O=C1C[CH]N1; 509.8
C-C: [CH3] + [C]#CC1CC(=O)N1; 528.9

### CC#CC1NC(=O)C1C

C-H: CC#C[C]1NC(=O)C1C + [H]; 362.7
C-H: [CH2]C#CC1NC(=O)C1C + [H]; 380.9
C-C: CC#CC1[CH]C(=O)N1 + [CH3]; 385.0
C-H: CC#CC1NC(=O)[C]1C + [H]; 405.7
C-H: [CH2]C1C(=O)NC1C#CC + [H]; 423.8
N-H: CC#CC1[N]C(=O)C1C + [H]; 457.6
C-C: [C]#CC + CC1[CH]NC1=O; 511.6
C-C: [CH3] + [C]#CC1NC(=O)C1C; 528.4

### CC(=O)C1CC(=O)N1

C-C: C[C]=O + O=C1C[CH]N1; 340.0
C-H: CC(=O)[C]1CC(=O)N1 + [H]; 354.5
C-C: [CH3] + O=[C]C1CC(=O)N1; 359.1
C-H: [CH2]C(=O)C1CC(=O)N1 + [H]; 403.0
C-H: CC(=O)C1[CH]C(=O)N1 + [H]; 420.9
N-H: CC(=O)C1CC(=O)[N]1 + [H]; 449.9

### CC(=O)C1CNC1=O

C-C: C[C]=O + O=C1[CH]CN1; 356.3
C-C: [CH3] + O=[C]C1CNC1=O; 367.9
C-H: CC(=O)[C]1CNC1=O + [H]; 399.0
C-H: [CH2]C(=O)C1CNC1=O + [H]; 404.4
C-H: CC(=O)C1[CH]NC1=O + [H]; 415.8
N-H: CC(=O)C1C[N]C1=O + [H]; 453.5

### CC(=O)CC1CC(=O)N1

C-C: C[C]=O + [CH2]C1CC(=O)N1; 353.6
C-C: [CH2]C(C)=O + O=C1C[CH]N1; 356.0
C-C: [CH3] + O=[C]CC1CC(=O)N1; 359.3
C-H: CC(=O)[CH]C1CC(=O)N1 + [H]; 393.8
C-H: [CH2]C(=O)CC1CC(=O)N1 + [H]; 403.3
C-H: CC(=O)C[C]1CC(=O)N1 + [H]; 407.1
C-H: CC(=O)CC1[CH]C(=O)N1 + [H]; 423.5
N-H: CC(=O)CC1CC(=O)[N]1 + [H]; 457.9

### CC(=O)NC1CC(=O)N1

C-C: [CH3] + O=[C]NC1CC(=O)N1; 373.4
C-H: CC(=O)N[C]1CC(=O)N1 + [H]; 400.9
C-N: C[C]=O + [NH]C1CC(=O)N1; 402.6
C-N: CC([NH])=O + O=C1C[CH]N1; 406.9
C-H: [CH2]C(=O)NC1CC(=O)N1 + [H]; 411.5
C-H: CC(=O)NC1[CH]C(=O)N1 + [H]; 423.3
N-H: CC(=O)[N]C1CC(=O)N1 + [H]; 454.1
N-H: CC(=O)NC1CC(=O)[N]1 + [H]; 460.4